Bonds broken and formed (calculated, isolated molecules, 298.15 K, bond dissociation enthalpies in kcal/mol, ±0.5 kcal/mol):

C#CCC(=CCC#N)C1CC1 + chloromethane (CCl) → methane (C) + C#CCC(=CCC#N)C1(Cl)CC1; broken H-C in C#CCC(=CCC#N)C1CC1 95.2, C-Cl in chloromethane (CCl) 83.6; formed H-C in methane (C) 104.7, C-Cl in C#CCC(=CCC#N)C1(Cl)CC1 78.7; ΔH 178.8 - 183.4 = -4.6 kcal/mol

CCC(O)C[N+](=O)[O-] + methane (C) → nitromethane (C[N+](=O)[O-]) + CCC(C)O; broken N-C in CCC(O)C[N+](=O)[O-] 63.5, C-H in methane (C) 104.7; formed N-C in nitromethane (C[N+](=O)[O-]) 60.5, C-H in CCC(C)O 102.1; ΔH 168.2 - 162.6 = 5.6 kcal/mol